# Cup cut from different solids and heated, 1.5 ps at each temperature, calculated

| cut from | atoms | 300 K | 700 K | 1100 K | 1600 K | 2200 K |
| --- | --- | --- | --- | --- | --- | --- |
| zinc oxide | Zn22O22 | bends but holds | bends but holds | rearranges | rearranges | rearranges |
| germanium | Ge78H82 | holds its shape | holds its shape | holds its shape | holds its shape | breaks up |
| lithium fluoride | Li31F31 | bends but holds | bends but holds | loses its order and draws into a ball | loses its order | loses its order and sheds a piece |
| silver | Ag68 | loses its shape without heat | loses its shape without heat | loses its shape without heat | loses its shape without heat | loses its shape without heat |
| copper chloride | Cu19Cl19 | loses its shape without heat | loses its shape without heat | loses its shape without heat | loses its shape without heat | loses its shape without heat |
| calcium oxide | Ca35O35 | bends but holds | bends but holds | bends but holds | rearranges | rearranges |
| silicon | H86Si74 | holds its shape | holds its shape | holds its shape | holds its shape | holds its shape |
| magnesium oxide | Mg32O32 | bends but holds | bends but holds | bends but holds | bends but holds | loses its order |
| silicon carbide | C32H66Si27 | holds its shape | holds its shape | holds its shape | holds its shape | holds its shape |
| zinc sulfide | Zn21S21 | bends but holds | bends but holds | bends but holds | rearranges | loses its order |
| gold | Au68 | loses its shape without heat | loses its shape without heat | loses its shape without heat | loses its shape without heat | loses its shape without heat |
| gallium nitride | Ga21N21 | loses a piece | loses a piece | loses a piece | loses a piece | loses a piece |